## Conformers (calculated, gas phase, atoms numbered as in the SMILES, hydrogens last, ±0.4 kJ/mol)

### c1nnn(CO[C@H]2CCC[C@@H]3C[C@H]4CCC[C@@H]4CC[C@@H]32)n1

{"conformer": "1", "shape": "N3-N4-C5-O6 99°; N4-C5-O6-C7 -74°; C5-O6-C7-C8 158°; O6 on C7 axial; C12 on C11 equatorial; C19 on C20 axial", "delta_e_kj_per_mol": 0.00}
{"conformer": "2", "shape": "N3-N4-C5-O6 102°; N4-C5-O6-C7 -67°; C5-O6-C7-C8 166°; O6 on C7 axial; C12 on C11 equatorial; C19 on C20 axial", "delta_e_kj_per_mol": 0.21}
{"conformer": "3", "shape": "N3-N4-C5-O6 101°; N4-C5-O6-C7 -70°; C5-O6-C7-C8 99°; O6 on C7 axial; C12 on C11 equatorial; C19 on C20 axial", "delta_e_kj_per_mol": 0.59}
{"conformer": "4", "shape": "N3-N4-C5-O6 -96°; N4-C5-O6-C7 77°; C5-O6-C7-C8 88°; O6 on C7 axial; C12 on C11 equatorial; C19 on C20 axial", "delta_e_kj_per_mol": 0.89}
{"conformer": "5", "shape": "N3-N4-C5-O6 -83°; N4-C5-O6-C7 -69°; C5-O6-C7-C8 106°; O6 on C7 equatorial; C12 on C11 axial; C19 on C20 equatorial", "delta_e_kj_per_mol": 2.14}

### COc1ccc([C@H]2C=CCCC2)cc1

{"conformer": "1", "shape": "C1-O2-C3-C4 0°; C5-C6-C7-C8 130°", "delta_e_kj_per_mol": 0.00}
{"conformer": "2", "shape": "C1-O2-C3-C4 -1°; C5-C6-C7-C8 -44°", "delta_e_kj_per_mol": 0.19}
{"conformer": "3", "shape": "C1-O2-C3-C4 -2°; C5-C6-C7-C8 -29°", "delta_e_kj_per_mol": 0.35}
{"conformer": "4", "shape": "C1-O2-C3-C4 -1°; C5-C6-C7-C8 151°", "delta_e_kj_per_mol": 1.03}

### CC(=O)CC[C@H](O)[C@@H](O)C(N)=O

{"conformer": "1", "shape": "C1-C2-C4-C5 167°; C2-C4-C5-C6 70°; C4-C5-C6-O7 -87°; C5-C6-O7-H21 42°; C5-C6-C8-O9 -68°; hydrogen bond O7-H···O3 1.81 Å; hydrogen bond O9-H···O12 1.94 Å; hydrogen bond N11-H···O7 2.06 Å", "delta_e_kj_per_mol": 0.00}
{"conformer": "2", "shape": "C1-C2-C4-C5 -168°; C2-C4-C5-C6 -64°; C4-C5-C6-O7 84°; C5-C6-O7-H21 -42°; C5-C6-C8-O9 176°; hydrogen bond O7-H···O3 1.79 Å; hydrogen bond O9-H···O7 2.04 Å", "delta_e_kj_per_mol": 3.99}
{"conformer": "3", "shape": "C1-C2-C4-C5 -95°; C2-C4-C5-C6 -49°; C4-C5-C6-O7 -47°; C5-C6-O7-H21 76°; C5-C6-C8-O9 -64°; hydrogen bond O7-H···O3 2.00 Å; hydrogen bond O9-H···O12 1.94 Å; hydrogen bond N11-H···O7 2.03 Å", "delta_e_kj_per_mol": 6.03}
{"conformer": "4", "shape": "C1-C2-C4-C5 92°; C2-C4-C5-C6 52°; C4-C5-C6-O7 -174°; C5-C6-O7-H21 -86°; C5-C6-C8-O9 80°; hydrogen bond O7-H···O9 2.08 Å; hydrogen bond O9-H···O12 1.93 Å; hydrogen bond N11-H···O3 2.12 Å", "delta_e_kj_per_mol": 12.13}
{"conformer": "5", "shape": "C1-C2-C4-C5 174°; C2-C4-C5-C6 -72°; C4-C5-C6-O7 -65°; C5-C6-O7-H21 163°; C5-C6-C8-O9 56°", "delta_e_kj_per_mol": 15.72}